Calculated geometry (isolated molecules, Å, at the energy minimum)

C=C/C=C(\C(=O)C(=O)OC)N(C)C, C9H13NO3:

Rotational constants (GHz): 1.003, 0.578, 0.472

26
C=C/C=C(\C(=O)C(=O)OC)N(C)C
H -1.654 -1.934 0.540
C -0.113 1.567 0.905
H 1.929 -0.114 1.657
C -0.147 4.004 0.829
C -0.384 0.328 0.431
C -0.471 2.824 0.280
H 0.706 -0.303 2.935
O 0.593 -0.684 -2.286
C -0.562 -1.029 -1.719
O -1.138 -2.071 -1.885
H -0.421 4.935 0.357
C -0.930 -1.826 1.343
H 1.496 -1.728 2.242
H -1.454 -1.512 2.253
C -1.093 0.125 -0.862
H 0.395 4.058 1.764
H -1.027 2.796 -0.646
H 1.371 -2.587 -2.561
H 2.072 -1.258 -3.530
C 1.159 -1.691 -3.138
H 0.466 1.647 1.817
C 1.110 -0.737 2.010
H -0.471 -2.797 1.517
O -2.011 0.791 -1.282
H 0.469 -1.933 -3.941
N 0.110 -0.868 0.971

C=C/C=C(/C(=O)C(=O)OC)P(C)C, C9H13O3P:

Rotational constants (GHz): 0.824, 0.505, 0.364

26
C=C/C=C(/C(=O)C(=O)OC)P(C)C
C -1.076 1.698 0.557
C 0.680 0.278 -1.178
O -2.386 1.618 0.330
H -4.066 2.648 -0.092
C 1.720 0.498 -3.364
H 2.716 -0.835 1.962
C 0.429 -0.336 0.005
C -0.244 -2.954 0.889
H 2.360 0.139 -4.156
H -2.586 3.341 -0.817
C 1.924 -1.575 2.071
C 1.537 -0.208 -2.240
H 2.375 -2.492 2.452
H 1.178 -1.216 2.774
H -0.862 -3.121 0.008
H -2.894 3.543 0.917
H 2.028 -1.161 -2.100
O -0.427 2.711 0.525
H 0.215 1.240 -1.377
H 0.120 -3.924 1.228
O -0.833 -0.114 2.020
H 1.234 1.454 -3.509
C -3.020 2.879 0.066
H -0.838 -2.493 1.673
P 1.218 -1.947 0.417
C -0.502 0.330 0.939

C=C/C=C(\C(=O)C(=O)OC)P(C)C, C9H13O3P:

Rotational constants (GHz): 0.877, 0.521, 0.397

26
C=C/C=C(\C(=O)C(=O)OC)P(C)C
C 0.234 2.938 0.613
H -0.529 -2.261 -0.503
O 0.698 0.494 -2.023
C -2.588 -2.637 -0.589
H 0.146 3.941 1.030
O 1.861 -1.337 -1.409
C -0.185 1.647 3.058
H 2.819 -0.666 -3.124
C -0.638 0.263 0.627
C 1.088 -0.278 -1.186
H -2.661 -0.248 0.559
H 0.845 1.314 2.953
P -1.011 1.865 1.432
C -1.652 -0.568 0.317
H 0.026 2.990 -0.455
C 0.768 -0.099 0.302
H 1.255 2.585 0.765
H -0.210 2.606 3.578
H -0.741 0.924 3.653
H -3.590 -2.291 -0.375
C -1.523 -1.881 -0.294
O 1.668 -0.143 1.110
C 2.233 -1.515 -2.785
H 1.345 -1.610 -3.403
H 2.822 -2.424 -2.808
H -2.481 -3.610 -1.044

C=C/C=C(/C(=O)C(=O)OC)c1ccc(C#N)cc1, C14H11NO3:

Rotational constants (GHz): 0.783, 0.212, 0.180

29
C=C/C=C(/C(=O)C(=O)OC)c1ccc(C#N)cc1
H 4.282 2.327 1.664
C 3.503 2.835 2.226
H 3.379 -1.481 -1.932
C -3.315 -1.094 0.456
O 2.208 2.439 1.749
C 0.529 0.823 1.410
C 1.966 1.134 1.827
H 3.550 3.906 2.071
C -5.128 -1.046 -1.193
C -3.763 -0.794 -0.833
O -0.367 1.279 2.089
H 2.349 -2.514 -3.067
O 2.743 0.302 2.220
C -2.888 -0.243 -1.769
C -1.997 -0.844 0.802
C -1.107 -0.308 -0.132
N -6.229 -1.251 -1.487
C 0.302 -0.045 0.234
C -1.569 -0.002 -1.414
C 1.296 -1.434 -1.586
H 2.357 -0.272 -0.119
H -1.655 -1.065 1.802
H -3.244 -0.002 -2.759
H -0.892 0.439 -2.132
H 3.600 2.591 3.280
H -4.001 -1.514 1.176
H 0.326 -1.798 -1.896
C 2.401 -1.832 -2.232
C 1.361 -0.534 -0.454

C=C/C=C(\C(=O)C(=O)OC)c1ccc(C#N)cc1, C14H11NO3:

Rotational constants (GHz): 0.542, 0.288, 0.205

29
C=C/C=C(\C(=O)C(=O)OC)c1ccc(C#N)cc1
C -0.546 0.778 0.675
O -0.353 -2.168 0.980
C -3.079 3.067 2.107
C -0.418 -0.000 -3.018
C -2.135 2.116 2.089
N 1.874 -0.771 -5.557
C 1.462 -0.513 -4.505
C 0.407 -1.423 1.541
H -1.090 -0.106 -3.856
C -1.509 1.712 0.847
H -1.969 0.421 -1.608
H -3.554 3.368 3.028
O 1.597 -1.751 2.031
C -0.039 0.437 -0.669
H 1.238 -3.769 2.355
H -3.389 3.566 1.198
H 2.940 -3.234 2.273
C 1.331 0.237 -0.868
H 2.889 -0.219 -2.274
C 1.829 -0.075 -2.123
H -1.875 2.211 -0.045
C 0.953 -0.192 -3.203
C 1.952 -3.130 1.844
H 2.018 0.346 -0.038
O 0.188 0.479 2.941
C -0.905 0.307 -1.758
H -1.821 1.639 3.005
H 1.958 -3.372 0.784
C 0.048 0.040 1.822

C=C/C=C(/C(=O)C(=O)OC)c1ccc(Cl)cc1, C13H11ClO3:

Rotational constants (GHz): 0.795, 0.200, 0.170

28
C=C/C=C(/C(=O)C(=O)OC)c1ccc(Cl)cc1
H 0.716 0.907 -5.203
C 0.789 -0.090 -4.778
H 2.407 -0.363 0.885
H -3.427 -1.894 -0.919
H -0.657 1.484 4.298
H -0.161 -0.604 -4.900
H -1.663 -1.346 1.534
C 2.168 0.193 2.935
H -1.478 -0.587 -1.468
C 0.422 0.364 1.268
C 0.246 0.652 -2.641
Cl 1.840 0.913 5.516
H 1.594 -0.649 -5.238
H 3.175 -0.074 3.218
C -0.059 0.169 -0.118
C -0.429 0.896 2.238
O -0.783 1.129 -3.044
C 0.740 0.783 -1.199
O 1.131 -0.005 -3.386
C 1.297 0.710 3.885
C -1.164 -0.548 -0.431
C 0.001 1.071 3.548
C 1.729 0.030 1.629
C -1.981 -1.297 0.501
C -3.093 -1.935 0.109
H -1.433 1.187 1.963
H -3.689 -2.505 0.806
O 1.761 1.409 -1.010